Calculated geometry (isolated molecules, Å, at the energy minimum)

**O=S(=O)(Nc1cn[nH]n1)[C@H]1CCCCSC1, C8H14N4O2S2**

Rotational constants (GHz): 0.674, 0.299, 0.254

30
O=S(=O)(Nc1cn[nH]n1)[C@H]1CCCCSC1
O 1.828 0.644 -2.227
S 1.297 -0.479 -1.526
O 2.122 -1.564 -1.110
N 0.158 -1.116 -2.540
C -0.666 -2.152 -2.089
C -0.325 -3.380 -1.503
N -1.456 -4.044 -1.266
N -2.394 -3.229 -1.705
N -1.988 -2.068 -2.202
C 0.399 0.104 -0.084
C 1.437 0.618 0.921
C 0.873 0.782 2.338
C 0.362 2.179 2.683
C -0.493 2.839 1.605
S -1.699 1.751 0.808
C -0.665 1.103 -0.523
H -0.316 -0.412 -3.088
H 0.640 -3.778 -1.254
H -3.366 -3.477 -1.678
H -0.076 -0.793 0.321
H 1.864 1.555 0.555
H 2.250 -0.107 0.947
H 0.068 0.059 2.484
H 1.651 0.522 3.057
H 1.210 2.840 2.881
H -0.210 2.118 3.609
H -1.062 3.666 2.028
H 0.127 3.254 0.809
H -0.200 1.941 -1.044
H -1.369 0.624 -1.206

**O=C(O)NC(=S)Nc1ccccc1, C8H8N2O2S**

Rotational constants (GHz): 1.312, 0.409, 0.312

21
O=C(O)NC(=S)Nc1ccccc1
O -3.062 -0.611 0.256
C -2.925 -0.936 1.417
O -3.939 -1.354 2.190
N -1.764 -0.939 2.128
C -0.469 -0.591 1.704
S 0.736 -0.731 2.827
N -0.415 -0.192 0.428
C 0.661 0.232 -0.377
C 0.315 0.569 -1.690
C 1.282 1.001 -2.582
C 2.609 1.105 -2.176
C 2.948 0.771 -0.873
C 1.987 0.334 0.036
H -4.726 -1.333 1.635
H -1.803 -1.236 3.089
H -1.316 -0.203 -0.044
H -0.718 0.489 -2.005
H 0.997 1.256 -3.593
H 3.366 1.443 -2.869
H 3.975 0.849 -0.545
H 2.262 0.077 1.044

**CP(C)CC(C)(C)c1ccnnn1, C9H16N3P**

Rotational constants (GHz): 0.987, 0.570, 0.457

29
CP(C)CC(C)(C)c1ccnnn1
C -1.548 -1.583 1.082
P -1.741 0.222 0.791
C -2.304 0.702 2.472
C 0.010 0.812 0.961
C 0.845 0.876 -0.334
C 0.247 1.894 -1.300
C 2.273 1.302 0.022
C 0.884 -0.510 -0.943
C 0.296 -0.860 -2.146
C 0.396 -2.191 -2.502
N 1.022 -3.092 -1.743
N 1.578 -2.697 -0.608
N 1.515 -1.443 -0.208
H -1.196 -2.091 0.186
H -0.858 -1.793 1.900
H -2.528 -1.992 1.329
H -1.622 0.339 3.243
H -3.294 0.286 2.655
H -2.375 1.786 2.542
H -0.048 1.828 1.364
H 0.530 0.194 1.698
H 0.272 2.881 -0.838
H 0.824 1.945 -2.224
H -0.791 1.669 -1.541
H 2.728 0.590 0.707
H 2.892 1.366 -0.873
H 2.251 2.284 0.494
H -0.220 -0.147 -2.770
H -0.035 -2.576 -3.416

**Nc1ccc(-c2ccc(O)[nH]2)cc1, C10H10N2O**

Rotational constants (GHz): 2.853, 0.372, 0.333

23
Nc1ccc(-c2ccc(O)[nH]2)cc1
N -2.658 -2.966 1.839
C -1.765 -2.047 1.279
C -0.940 -1.268 2.093
C -0.104 -0.310 1.543
C -0.048 -0.101 0.162
C 0.853 0.897 -0.402
C 2.039 1.414 0.059
C 2.520 2.360 -0.899
C 1.597 2.377 -1.909
O 1.494 3.074 -3.069
N 0.604 1.494 -1.626
C -0.875 -0.887 -0.646
C -1.725 -1.839 -0.099
H -2.923 -3.710 1.214
H -2.360 -3.335 2.727
H -0.971 -1.403 3.167
H 0.507 0.300 2.195
H 2.536 1.120 0.967
H 3.429 2.934 -0.855
H 2.225 3.692 -3.112
H -0.243 1.414 -2.158
H -0.838 -0.780 -1.722
H -2.356 -2.432 -0.749

**Cc1ccccc1/C(=N/O)C(F)F, C9H9F2NO**

Rotational constants (GHz): 1.205, 0.629, 0.479

22
Cc1ccccc1/C(=N/O)C(F)F
C 1.501 1.052 -1.357
C 0.622 1.084 -0.138
C 0.532 2.262 0.604
C -0.267 2.356 1.736
C -1.015 1.259 2.146
C -0.951 0.081 1.418
C -0.132 -0.021 0.290
C -0.095 -1.319 -0.420
N 1.044 -1.801 -0.754
O 0.929 -3.040 -1.392
C -1.383 -2.054 -0.716
F -1.751 -2.800 0.362
F -2.378 -1.165 -0.946
H 1.016 0.541 -2.187
H 1.739 2.067 -1.668
H 2.431 0.524 -1.156
H 1.101 3.124 0.280
H -0.313 3.284 2.288
H -1.645 1.319 3.021
H -1.532 -0.775 1.729
H 1.846 -3.264 -1.566
H -1.300 -2.712 -1.573